Isomers (calculated, gas phase, 298.15 K)

**C7H10OS (±0.8 kJ/mol)**

{"isomer": "SC1=CCC[C@H]1[C@H]1CO1", "delta_h_relative_to_the_lowest_isomer_listed_kj_per_mol": 2}
{"isomer": "SC1=CCC[C@H]1[C@@H]1CO1", "delta_h_relative_to_the_lowest_isomer_listed_kj_per_mol": 0}

**C9H20BNO2 (±2 kJ/mol)**

{"isomer": "C[C@H]1CC[C@H](B(O)O)[C@@H](N(C)C)C1", "delta_h_relative_to_the_lowest_isomer_listed_kj_per_mol": 71}
{"isomer": "CC(C)[C@H]1C[C@](C)(B(O)O)CCN1", "delta_h_relative_to_the_lowest_isomer_listed_kj_per_mol": 66}
{"isomer": "CC(C)[C@H]1CCCCCN1B(O)O", "delta_h_relative_to_the_lowest_isomer_listed_kj_per_mol": 0}

**C7H14O4S (±0.9 kJ/mol)**

{"isomer": "COC(C[S@](C)=O)(OC)[C@H]1CO1", "delta_h_relative_to_the_lowest_isomer_listed_kj_per_mol": 2}
{"isomer": "COC(C[S@](C)=O)(OC)[C@@H]1CO1", "delta_h_relative_to_the_lowest_isomer_listed_kj_per_mol": 0}